**Calculated reaction thermochemistry (gas phase, 298.15 K, ±0.8 kcal/mol)**

reaction: type, heat of reaction (kcal/mol), ΔG (kcal/mol), log10 K
C=CCc1cccc(C(C)(C)C)c1 + chlorine (ClCl) = C=CCc1cccc(C(C)(C)CCl)c1 + hydrogen chloride (Cl): chlorination of a saturated carbon, -28.7, -28.0, 20.5
BrC=CC1CCC1 + hydrogen ([H][H]) = CCC(C)C=CBr: opening of the four-membered ring with hydrogen, -35.5, -28.1, 20.6
CC(=O)NC1CCCCC2CCOC21 + methane (C) = ethane (CC) + O=CNC1CCCCC2CCOC21: exchange of groups with methane, 9.2, 8.9, -6.5
O=C1CC(Cc2ccccc2)CCN1CO + chlorine (ClCl) = O=C1CC(Cc2ccc(Cl)cc2)CCN1CO + hydrogen chloride (Cl): chlorination of the aromatic ring, -29.3, -28.6, 20.9
CC(C)CCCN(C)C + methane (C) = isobutane (CC(C)C) + CCCN(C)C: exchange of groups with methane, 2.4, 0.5, -0.4
CN(C)c1ccc(O)nc1 + chlorine (ClCl) = CN(CCl)c1ccc(O)nc1 + hydrogen chloride (Cl): chlorination of a saturated carbon, -33.3, -32.7, 23.9
CCC(=O)Nc1cccc(CO)c1 + water (O) = propionic acid (CCC(=O)O) + Nc1cccc(CO)c1: hydrolysis of the C(=O)-N bond, 1.4, -0.2, 0.1